# Computed bonds broken and formed (isolated molecules, 298.15 K, bond dissociation enthalpies in kcal/mol, from a machine-learned potential, ±0.5 kcal/mol)

O=CCCB(O)O + OO → O + O=C(O)CCB(O)O
Broken: H-C in O=CCCB(O)O 90.8, O-O in OO 50.1
Formed: H-O in O 118.6, C-O in O=C(O)CCB(O)O 109.5
ΔH = 140.9 - 228.1 = -87.2 kcal/mol